## Isomers, calculated (isolated molecules, 298.15 K)

### C7H9NO4 (±0.2 kcal/mol)

{"isomer": "O=C1[C@H]([C@@H]2CO2)CC[C@H]1[N+](=O)[O-]", "enthalpy_above_the_lowest_of_these_kcal_per_mol": 0.0}
{"isomer": "O=C1[C@H]([C@H]2CO2)CC[C@H]1[N+](=O)[O-]", "enthalpy_above_the_lowest_of_these_kcal_per_mol": 0.5}
{"isomer": "O=C1[C@@H]([C@@H]2CO2)CC[C@H]1[N+](=O)[O-]", "enthalpy_above_the_lowest_of_these_kcal_per_mol": 0.9}
{"isomer": "O=C1[C@@H]([C@H]2CO2)CC[C@H]1[N+](=O)[O-]", "enthalpy_above_the_lowest_of_these_kcal_per_mol": 1.5}

### C5H5F3O3 (±0.2 kcal/mol)

{"isomer": "O=C(/C=C/CO)OC(F)(F)F", "enthalpy_above_the_lowest_of_these_kcal_per_mol": 0.0}
{"isomer": "O=C(/C=C\\CO)OC(F)(F)F", "enthalpy_above_the_lowest_of_these_kcal_per_mol": 1.3}

### C6H13NOSSi (±0.2 kcal/mol)

{"isomer": "C[Si](C)(C)[C@H]1NC(=O)[C@@H]1S", "enthalpy_above_the_lowest_of_these_kcal_per_mol": 0.0}
{"isomer": "C[Si](C)(C)[C@H]1NC(=O)[C@H]1S", "enthalpy_above_the_lowest_of_these_kcal_per_mol": 0.8}

### C10H12O2 (±0.5 kcal/mol)

{"isomer": "C=C(C)/C=C(\\O)Cc1ccco1", "enthalpy_above_the_lowest_of_these_kcal_per_mol": 0.0}
{"isomer": "COCC=C=CCc1ccco1", "enthalpy_above_the_lowest_of_these_kcal_per_mol": 34.2}

### C7H15NO2 (±0.5 kcal/mol)

{"isomer": "CC(=O)O[C@H](N)CC(C)C", "enthalpy_above_the_lowest_of_these_kcal_per_mol": 0.0}
{"isomer": "CC(C)(C)CC(=O)NCO", "enthalpy_above_the_lowest_of_these_kcal_per_mol": 0.2}
{"isomer": "CC(C)(C)CNC(=O)CO", "enthalpy_above_the_lowest_of_these_kcal_per_mol": 2.9}
{"isomer": "CCCN(C=O)CCCO", "enthalpy_above_the_lowest_of_these_kcal_per_mol": 12.9}
{"isomer": "CO/C(CC(C)C)=N/CO", "enthalpy_above_the_lowest_of_these_kcal_per_mol": 28.3}
{"isomer": "C=CC[C@H](O)[C@@H](O)CCN", "enthalpy_above_the_lowest_of_these_kcal_per_mol": 31.8}
{"isomer": "CO[C@H]1CCC[C@H](OC)N1", "enthalpy_above_the_lowest_of_these_kcal_per_mol": 34.5}
{"isomer": "CC(=O)CCOCN(C)C", "enthalpy_above_the_lowest_of_these_kcal_per_mol": 34.9}
{"isomer": "C=CCCC(N)(OC)OC", "enthalpy_above_the_lowest_of_these_kcal_per_mol": 43.7}
{"isomer": "COCC/C(=N\\O)C(C)C", "enthalpy_above_the_lowest_of_these_kcal_per_mol": 60.9}
{"isomer": "CC(C)(C)C[C@H](CO)N=O", "enthalpy_above_the_lowest_of_these_kcal_per_mol": 67.1}
{"isomer": "CC(C)CCCC[N+](=O)[O-]", "enthalpy_above_the_lowest_of_these_kcal_per_mol": 70.8}

### C16H23N3O2S3 (±0.3 kcal/mol)

{"isomer": "NS(=O)(=O)c1ccnnc1/C=C/[C@H]1CCC[C@@H]2CCCSC[C@@H]2S1", "enthalpy_above_the_lowest_of_these_kcal_per_mol": 0.0}
{"isomer": "NS(=O)(=O)c1ccnnc1/C=C/[C@H]1CCC[C@H]2CCCSC[C@@H]2S1", "enthalpy_above_the_lowest_of_these_kcal_per_mol": 2.7}
{"isomer": "NS(=O)(=O)c1ccnnc1/C=C/[C@H]1CCC[C@H]2CCCSC[C@H]2S1", "enthalpy_above_the_lowest_of_these_kcal_per_mol": 3.9}
{"isomer": "NS(=O)(=O)c1ccnnc1/C=C\\[C@H]1CCC[C@H]2CCCSC[C@@H]2S1", "enthalpy_above_the_lowest_of_these_kcal_per_mol": 4.1}

### C8H17N3OS (±0.2 kcal/mol)

{"isomer": "CN(C)[C@H]1CC[C@H](/C(CN)=N/O)S1", "enthalpy_above_the_lowest_of_these_kcal_per_mol": 0.0}
{"isomer": "CN(C)[C@H]1CC[C@@H](/C(CN)=N/O)S1", "enthalpy_above_the_lowest_of_these_kcal_per_mol": 0.1}
{"isomer": "CN(C)[C@H]1CC[C@@H](/C(CN)=N\\O)S1", "enthalpy_above_the_lowest_of_these_kcal_per_mol": 0.8}
{"isomer": "CN(C)[C@H]1CC[C@H](/C(CN)=N\\O)S1", "enthalpy_above_the_lowest_of_these_kcal_per_mol": 1.7}

### C11H13ClO (±0.2 kcal/mol)

{"isomer": "ClCCO/C=C/Cc1ccccc1", "enthalpy_above_the_lowest_of_these_kcal_per_mol": 0.0}
{"isomer": "ClCCO/C=C\\Cc1ccccc1", "enthalpy_above_the_lowest_of_these_kcal_per_mol": 0.2}